**Calculated conformers (isolated molecules, atoms numbered as in the SMILES, hydrogens last, machine-learned potential, ±0.4 kJ/mol)**

**C1CC[C@@H]2[C@@H](C1)C[C@H]1CCNCC[C@@H]12**

| conformer | shape | energy above the lowest (kJ/mol) |
| --- | --- | --- |
| 1 | C14 on C4 equatorial; C7 on C5 equatorial | 0.00 |
| 2 | C14 on C4 equatorial; C7 on C5 equatorial | 5.22 |
| 3 | differs in other angles | 29.43 |
| 4 | C14 on C4 equatorial; C7 on C5 equatorial | 31.03 |

**C1CC[C@@H]2[C@@H](C1)C[C@@H]1CCSC[C@@H]12**

| conformer | shape | energy above the lowest (kJ/mol) |
| --- | --- | --- |
| 1 | differs in other angles | 0.00 |
| 2 | differs in other angles | 11.33 |
| 3 | differs in other angles | 19.36 |
| 4 | differs in other angles | 28.19 |

**C1CC[C@@H]2[C@@H](C1)C[C@H]1CCSC[C@H]12**

| conformer | shape | energy above the lowest (kJ/mol) |
| --- | --- | --- |
| 1 | C13 on C4 equatorial; C7 on C5 equatorial; C7 on C8 equatorial; C4 on C13 axial | 0.00 |
| 2 | differs in other angles | 1.66 |
| 3 | differs in other angles | 12.15 |
| 4 | differs in other angles | 22.20 |
| 5 | differs in other angles | 26.43 |